Calculated geometry of C=C[C@@H](C[C@@H](C=C)[N+](=O)[O-])c1ccccc1, C13H15NO2 (isolated molecules, Å, at the energy minimum)

Rotational constants (GHz): 0.668, 0.384, 0.327

31
C=C[C@@H](C[C@@H](C=C)[N+](=O)[O-])c1ccccc1
H 0.959 1.329 0.681
H 0.154 -0.110 2.533
H -0.895 3.003 0.697
C -2.068 0.035 -2.433
H -1.391 0.025 -4.472
C -0.933 2.070 1.249
H -3.064 -0.305 -2.678
H 0.882 0.819 -3.898
N 0.508 -2.651 1.745
H -2.472 0.156 -0.331
O -0.021 -3.586 1.167
C 2.231 -1.064 1.046
C -0.138 -0.313 1.502
C -1.731 0.289 -1.110
C 0.148 0.666 -3.120
C -0.448 0.724 -0.774
H 2.597 -0.814 2.034
C 0.777 -1.398 0.944
C 3.038 -1.057 -0.013
C 0.484 0.914 -1.791
H -1.800 1.085 2.912
H 4.081 -0.795 0.082
C -1.715 1.987 2.323
H -2.297 2.839 2.645
H 0.505 -1.660 -0.075
C -1.128 0.222 -3.442
H -1.161 -0.693 1.516
O 0.822 -2.635 2.925
C -0.075 0.972 0.676
H 2.671 -1.310 -0.998
H 1.481 1.255 -1.541